One bond to hydrogen stretched or pressed: calculated positions (Å) and forces (meV/Å, ±9); atoms in the order of the SMILES, hydrogens last

| molecule | bond | relaxed length (Å) | length (Å) | force on H, away from its neighbour (meV/Å) | energy above the relaxed shape (meV) |
| --- | --- | --- | --- | --- | --- |
| COC(=O)[C@H](Br)CC(F)F | C1–H12 | 1.087 | 1.304 | -4013 | 535 |
| C/C=C/c1cccc(CC)c1 | C11–H25 | 1.085 | 1.410 | -4639 | 1019 |
| C=C[C@H]1NC(=O)[C@@H]1CF | C3–H13 | 1.091 | 0.960 | 6298 | 360 |
| C=C[C@](O)(CCOC)OC | C1–H12 | 1.081 | 0.995 | 3874 | 153 |
| CS(=O)(=O)COC(=O)O | O9–H15 | 0.963 | 0.848 | 8924 | 450 |
| O=C(NCl)NCF | C6–H10 | 1.085 | 0.954 | 6596 | 378 |

**COC(=O)[C@H](Br)CC(F)F**

atom x y z Fx Fy Fz
C1 -2.900 0.627 0.497 -433 -3427 31
O2 -1.517 0.868 0.793 -309 -118 -18
C3 -0.666 0.390 -0.112 62 -36 -109
O4 -0.985 -0.247 -1.084 18 24 26
C5 0.764 0.736 0.237 16 -10 12
Br6 1.013 2.619 -0.206 -3 3 -2
C7 1.776 -0.094 -0.525 1 -9 11
C8 1.670 -1.564 -0.199 -12 -6 -4
F9 1.783 -1.747 1.150 2 7 -16
F10 2.704 -2.222 -0.779 -2 2 6
H11 -3.454 1.111 1.292 -16 -181 34
H12 -3.138 -0.655 0.478 691 3953 43
H13 -3.152 1.055 -0.470 -15 -209 -30
H14 0.906 0.677 1.311 -3 0 10
H15 2.782 0.232 -0.265 -4 7 -4
H16 1.631 0.031 -1.596 -4 -4 0
H17 0.743 -2.028 -0.524 8 4 8

**C/C=C/c1cccc(CC)c1**

atom x y z Fx Fy Fz
C1 -0.380 2.872 -3.486 -15 25 1
C2 -0.851 2.005 -2.365 -9 -1 15
C3 -0.044 1.238 -1.625 -25 33 -17
C4 -0.441 0.366 -0.511 410 93 -271
C5 -1.729 0.364 0.036 13 -94 96
C6 -2.046 -0.495 1.077 -32 -1 14
C7 -1.088 -1.362 1.596 -40 88 -75
C8 0.204 -1.375 1.076 423 -46 -137
C9 1.265 -2.265 1.661 26 -60 5
C10 2.079 -1.550 2.737 3 11 13
C11 0.507 -0.506 0.029 3549 -54 -1434
H12 -0.860 2.594 -4.425 -6 -10 -9
H13 -0.627 3.919 -3.302 5 -12 3
H14 0.698 2.794 -3.617 14 -5 3
H15 -1.916 2.015 -2.161 -11 0 -4
H16 1.016 1.233 -1.860 -15 -21 23
H17 -2.483 1.036 -0.348 16 13 -22
H18 -3.045 -0.490 1.490 8 3 -5
H19 -1.345 -2.029 2.407 20 -16 9
H20 1.932 -2.605 0.865 -35 31 14
H21 0.798 -3.155 2.086 -3 7 8
H22 2.563 -0.663 2.328 -8 -8 -8
H23 2.851 -2.203 3.144 -8 2 -3
H24 1.436 -1.230 3.556 2 1 -2
H25 1.809 -0.513 -0.512 -4283 21 1783

**C=C[C@H]1NC(=O)[C@@H]1CF**

atom x y z Fx Fy Fz
C1 0.694 -1.207 2.392 -22 19 -9
C2 0.046 -0.260 1.716 -18 141 50
C3 -0.297 -0.376 0.272 -1509 5366 2243
N4 -1.677 -0.007 -0.073 -95 87 -37
C5 -1.341 0.954 -0.988 -4 -34 33
O6 -1.978 1.632 -1.746 -15 19 -17
C7 0.154 0.787 -0.659 -2 73 21
C8 1.044 0.440 -1.817 39 19 22
F9 0.544 -0.676 -2.473 -8 -26 9
H10 0.946 -1.084 3.435 1 -6 -1
H11 0.987 -2.131 1.914 18 -32 -8
H12 -0.254 0.661 2.205 9 -13 13
H13 -0.044 -1.234 -0.076 1632 -5628 -2309
H14 -2.549 -0.485 0.083 4 2 0
H15 0.558 1.642 -0.116 -1 12 -6
H16 1.076 1.261 -2.533 -2 -9 9
H17 2.055 0.200 -1.485 -30 11 -15

**C=C[C@](O)(CCOC)OC**

atom x y z Fx Fy Fz
C1 2.118 -0.391 1.048 -3619 735 86
C2 1.598 0.542 0.257 -130 15 26
C3 0.132 0.909 0.213 -16 0 5
O4 -0.567 0.263 1.246 1 2 -9
C5 -0.467 0.602 -1.158 -2 25 -11
C6 -0.554 -0.870 -1.486 -6 -42 -24
O7 -1.547 -1.459 -0.657 -4 20 -4
C8 -1.608 -2.859 -0.827 15 -12 -28
O9 -0.007 2.307 0.342 13 -5 -6
C10 0.380 2.813 1.609 -8 14 6
H11 1.490 -0.938 1.736 -64 29 -11
H12 3.092 -0.595 1.030 3792 -792 -72
H13 2.225 1.104 -0.426 17 3 -12
H14 -1.157 -0.389 0.847 13 2 -6
H15 -1.463 1.045 -1.189 9 -3 4
H16 0.140 1.104 -1.911 0 0 0
H17 -0.831 -1.012 -2.537 5 5 25
H18 0.407 -1.368 -1.316 -7 8 0
H19 -1.854 -3.112 -1.862 5 5 18
H20 -0.655 -3.326 -0.565 1 -3 -1
H21 -2.387 -3.234 -0.171 -19 1 13
H22 0.264 3.891 1.550 -3 -7 6
H23 -0.258 2.416 2.397 14 -4 -5
H24 1.421 2.573 1.835 -8 -2 -1

**CS(=O)(=O)COC(=O)O**

atom x y z Fx Fy Fz
C1 1.242 0.511 1.721 -28 13 -3
S2 1.062 0.956 0.024 21 -6 -7
O3 1.350 2.349 -0.130 -1 19 3
O4 1.728 -0.031 -0.768 2 -10 -1
C5 -0.698 0.785 -0.261 -22 12 -4
O6 -1.086 -0.556 -0.046 2 -15 -35
C7 -1.226 -1.296 -1.162 52 192 150
O8 -1.203 -0.893 -2.287 -17 -87 60
O9 -1.423 -2.556 -0.779 1017 4821 7199
H10 0.695 1.219 2.337 7 -1 2
H11 2.307 0.568 1.930 16 -1 -1
H12 0.881 -0.504 1.855 -4 -12 8
H13 -1.232 1.417 0.442 6 -8 -1
H14 -0.865 1.101 -1.289 -3 3 3
H15 -1.521 -3.007 -1.490 -1048 -4920 -7374

**O=C(NCl)NCF**

atom x y z Fx Fy Fz
O1 -1.756 0.395 0.195 -9 42 -1
C2 -0.790 -0.333 0.197 43 1 -2
N3 -0.981 -1.714 0.353 -3 -20 -2
Cl4 0.207 -2.794 -0.251 -5 -3 0
N5 0.507 0.089 0.174 114 -164 -9
C6 0.802 1.453 -0.055 4762 -3572 -2115
F7 0.938 1.714 -1.410 39 12 -109
H8 -1.893 -1.982 0.011 5 3 0
H9 1.233 -0.595 0.052 -34 22 10
H10 0.081 1.984 0.275 -4959 3723 2248
H11 1.747 1.712 0.413 48 -46 -21